## Calculated deprotonation enthalpies (isolated molecules, 298.15 K, ±0.02 eV)

### OC1Cc2ccccc21

| ion formed | atom | deprotonation enthalpy (eV) |
| --- | --- | --- |
| [O-]C1Cc2ccccc21 | O | 15.885 |

### O=C(C=CO)CS

| ion formed | atom | deprotonation enthalpy (eV) |
| --- | --- | --- |
| O=C(C=C[O-])CS | O | 14.461 |
| O=C(C=CO)C[S-] | S | 14.785 |
| O=C(C=CO)[CH-]S | C | 15.010 |